# Conformers (calculated, isolated molecules, atoms numbered as in the SMILES, hydrogens last, ±0.4 kJ/mol)

## Nc1cc(C#Cc2ncccn2)nc(C=O)c1C(=O)S

conformer	shape	relative energy (kJ/mol)
1	H21-N1-C2-C3 -15°; N13-C14-C15-O16 161°; C14-C17-C18-O19 126°; C17-C18-S20-H28 -179°; hydrogen bond N1-H···O19 2.19 Å	0.0
2	H21-N1-C2-C3 18°; N13-C14-C15-O16 -172°; C14-C17-C18-O19 83°; C17-C18-S20-H28 -176°	5.3
3	H21-N1-C2-C3 -160°; N13-C14-C15-O16 172°; C14-C17-C18-O19 -83°; C17-C18-S20-H28 176°	5.3
4	H21-N1-C2-C3 157°; N13-C14-C15-O16 -168°; C14-C17-C18-O19 -123°; C17-C18-S20-H28 -8°; hydrogen bond N1-H···O19 2.19 Å	5.6

## CC(=O)Oc1cc(=O)[nH]c(=O)[nH]1

conformer	shape	relative energy (kJ/mol)
1	C1-C2-O4-C5 -180°; C2-O4-C5-C6 179°; hydrogen bond N12-H···O3 1.92 Å	0.0
2	C1-C2-O4-C5 6°; C2-O4-C5-C6 75°	19.1

## CC(C)(C#N)CC#N

conformer	shape	relative energy (kJ/mol)
1	C1-C2-C6-C7 62°	0.0
2	C1-C2-C6-C7 -56°	4.8